Isomers of C9H12F2O (calculated, isolated molecules, 298.15 K, from a machine-learned potential, ±0.9 kJ/mol)

isomer: enthalpy above the lowest of these (kJ/mol)
- OCC/C=C/C=C\C=C/C(F)F: 12.9
- OCC/C=C/C=C/C=C\C(F)F: 5.6
- OCC/C=C/C=C\C=C\C(F)F: 3.8
- OCC/C=C/C=C/C=C/C(F)F: 0.0